Proton affinities (computed, isolated molecules, 298.15 K, machine-learned potential, ±0.6 kcal/mol):

**O=C1CC(c2ccccc2)CN1**

| ion formed | atom | proton affinity (kcal/mol) |
| --- | --- | --- |
| [OH+]=C1CC(c2ccccc2)CN1 | O | 214.9 |

**O=C1CC(c2ccccc2)CN1Br**

| ion formed | atom | proton affinity (kcal/mol) |
| --- | --- | --- |
| [OH+]=C1CC(c2ccccc2)CN1Br | O | 211.6 |